**Computed conformers (isolated molecules, atoms numbered as in the SMILES, hydrogens last, machine-learned potential, ±0.4 kJ/mol)**

CO[C@H]1CN[C@H](Cc2ccccc2)[C@@H](NOC(F)(F)F)[C@H](C)C1:

conformer: shape | relative energy (kJ/mol)
1: C1-O2-C3-C4 57°; N5-C6-C7-C8 57°; C6-C7-C8-C9 -99°; C6-C14-N15-O16 75°; C14-N15-O16-C17 -140° | 0.0
2: C1-O2-C3-C4 173°; N5-C6-C7-C8 170°; C6-C7-C8-C9 -77°; C6-C14-N15-O16 -146°; C14-N15-O16-C17 -166° | 3.1
3: C1-O2-C3-C4 159°; N5-C6-C7-C8 57°; C6-C7-C8-C9 -96°; C6-C14-N15-O16 74°; C14-N15-O16-C17 -140° | 3.4
4: C1-O2-C3-C4 77°; N5-C6-C7-C8 -60°; C6-C7-C8-C9 -97°; C6-C14-N15-O16 -155°; C14-N15-O16-C17 -138° | 7.4
5: C1-O2-C3-C4 78°; N5-C6-C7-C8 64°; C6-C7-C8-C9 72°; C6-C14-N15-O16 -49°; C14-N15-O16-C17 -119°; hydrogen bond N15-H···O2 1.96 Å | 7.9

CO[C@H]1CN[C@](Cl)(S(N)(=O)=O)[C@H](S(N)(=O)=O)[C@]1(N)OC(F)F:

1: C1-O2-C3-C4 80°; N5-C6-S8-N9 53°; C6-S8-N9-H30 75°; C6-C12-S13-N14 -68°; C12-S13-N14-H33 76°; O2 on C3 axial; Cl7 on C6 equatorial; S8 on C6 axial; S13 on C12 equatorial; N18 on C17 equatorial; O19 on C17 axial; hydrogen bond N14-H···O10 1.98 Å; hydrogen bond N14-H···O19 2.29 Å; hydrogen bond N18-H···O15 1.91 Å; hydrogen bond N18-H···O2 2.17 Å | 0.0
2: C1-O2-C3-C4 88°; N5-C6-S8-N9 -71°; C6-S8-N9-H30 62°; C6-C12-S13-N14 56°; C12-S13-N14-H33 -92°; hydrogen bond N9-H···O15 1.97 Å; hydrogen bond N14-H···O10 2.06 Å; hydrogen bond N18-H···O16 2.02 Å | 6.0
3: C1-O2-C3-C4 57°; N5-C6-S8-N9 -75°; C6-S8-N9-H30 140°; C6-C12-S13-N14 54°; C12-S13-N14-H33 -92°; hydrogen bond N5-H···O11 2.26 Å; hydrogen bond N9-H···O16 2.05 Å; hydrogen bond N14-H···O10 2.07 Å; hydrogen bond N18-H···O2 2.16 Å; hydrogen bond N18-H···O15 2.00 Å | 8.9
4: C1-O2-C3-C4 76°; N5-C6-S8-N9 -79°; C6-S8-N9-H30 -63°; C6-C12-S13-N14 52°; C12-S13-N14-H33 -90°; hydrogen bond N9-H···O16 2.04 Å; hydrogen bond N14-H···O10 2.01 Å; hydrogen bond N18-H···O2 2.22 Å; hydrogen bond N18-H···O15 1.97 Å | 21.1
5: C1-O2-C3-C4 75°; N5-C6-S8-N9 -63°; C6-S8-N9-H30 140°; C6-C12-S13-N14 63°; C12-S13-N14-H33 -90°; hydrogen bond N9-H···O15 2.01 Å; hydrogen bond N14-H···O10 1.93 Å; hydrogen bond N18-H···O2 2.13 Å; hydrogen bond N18-H···O16 1.99 Å | 28.0

CO[C@H]1CN[C@](Cl)(S(N)(=O)=O)[C@@H](S(N)(=O)=O)[C@]1(N)OC(F)F:

1: C1-O2-C3-C4 92°; N5-C6-S8-N9 149°; C6-S8-N9-H30 -71°; C6-C12-S13-N14 112°; C12-S13-N14-H33 89°; O2 on C3 equatorial; Cl7 on C6 axial; S8 on C6 equatorial; S13 on C12 equatorial; N18 on C17 axial; O19 on C17 equatorial; hydrogen bond N5-H···O10 2.11 Å; hydrogen bond N9-H···O15 1.91 Å | 0.0
2: C1-O2-C3-C4 85°; N5-C6-S8-N9 153°; C6-S8-N9-H30 55°; C6-C12-S13-N14 82°; C12-S13-N14-H33 -71°; hydrogen bond N5-H···O10 2.23 Å; hydrogen bond N9-H···O16 1.95 Å | 8.6
3: C1-O2-C3-C4 -52°; N5-C6-S8-N9 149°; C6-S8-N9-H30 -73°; C6-C12-S13-N14 -158°; C12-S13-N14-H33 -59°; hydrogen bond N5-H···O11 2.21 Å; hydrogen bond N9-H···O16 1.95 Å; hydrogen bond N14-H···O19 2.15 Å; hydrogen bond N18-H···O15 2.19 Å | 8.8
4: C1-O2-C3-C4 83°; N5-C6-S8-N9 142°; C6-S8-N9-H30 -72°; C6-C12-S13-N14 -36°; C12-S13-N14-H33 116°; hydrogen bond N5-H···O11 2.18 Å; hydrogen bond N18-H···O16 2.17 Å | 33.1

CO[C@H]1CN[C@H](F)[C@@H](Br)C1:

1: C1-O2-C3-C4 172°; O2 on C3 axial; F7 on C6 axial; Br9 on C8 axial | 0.0
2: C1-O2-C3-C4 164°; O2 on C3 equatorial; F7 on C6 equatorial; Br9 on C8 equatorial | 3.6
3: C1-O2-C3-C4 75°; O2 on C3 equatorial; F7 on C6 equatorial; Br9 on C8 equatorial | 4.6
4: C1-O2-C3-C4 79°; O2 on C3 axial; F7 on C6 axial; Br9 on C8 axial | 5.1
5: C1-O2-C3-C4 69° | 5.6

CO[C@H]1CN[C@@H](F)[C@@H](Br)C1:

1: C1-O2-C3-C4 165°; O2 on C3 equatorial; F7 on C6 axial; Br9 on C8 equatorial | 0.0
2: C1-O2-C3-C4 76°; O2 on C3 equatorial; F7 on C6 axial; Br9 on C8 equatorial | 0.7
3: C1-O2-C3-C4 -61°; O2 on C3 equatorial; F7 on C6 axial; Br9 on C8 equatorial | 9.5
4: C1-O2-C3-C4 167°; O2 on C3 equatorial; F7 on C6 axial; Br9 on C8 equatorial | 17.1
5: C1-O2-C3-C4 72°; O2 on C3 equatorial; F7 on C6 axial; Br9 on C8 equatorial | 18.2

CO[C@H]1CN[C@H](N)S[C@H](OC)C1:

1: C1-O2-C3-C4 60°; N5-C6-N7-H21 -75°; S8-C9-O10-C11 76° | 0.0
2: C1-O2-C3-C4 59°; N5-C6-N7-H21 176°; S8-C9-O10-C11 65° | 1.0
3: C1-O2-C3-C4 59°; N5-C6-N7-H21 -75°; S8-C9-O10-C11 65° | 3.7
4: C1-O2-C3-C4 61°; N5-C6-N7-H21 60°; S8-C9-O10-C11 76° | 4.6
5: C1-O2-C3-C4 173°; N5-C6-N7-H21 -92°; S8-C9-O10-C11 63°; hydrogen bond N7-H···O10 2.28 Å | 9.1